## Geometry, computed (isolated molecules, Å, at the energy minimum)

44
C16H20F3N4P
H -2.956 -3.883 1.968
H -0.261 3.521 -2.817
C -0.414 -1.033 1.463
H 0.362 1.247 3.032
C 1.148 -2.546 0.201
H -1.535 -1.574 -1.739
N -0.839 2.845 -2.353
C -0.324 1.561 -2.214
N 2.821 -0.362 -1.528
C -1.043 -3.330 1.170
H 0.309 -0.238 1.312
C -2.532 -1.802 2.288
C 1.479 -0.020 -1.735
H 1.934 -1.872 0.544
H -2.567 1.670 0.486
H 2.885 -1.362 -1.410
C -0.533 1.351 3.646
H -2.287 0.711 -2.256
H -3.468 -1.606 2.795
P -2.068 0.906 2.738
C 1.053 1.286 -2.067
H -1.893 2.964 1.480
H -0.821 1.743 0.768
H -1.788 2.861 -2.684
H -0.612 2.387 3.974
C 0.534 -1.054 -1.624
H -0.819 -4.327 0.809
C -0.808 -0.778 -1.843
H -0.434 0.721 4.528
H 1.502 -3.566 0.352
C 2.052 2.391 -2.273
C -1.799 1.909 1.221
F 2.262 3.112 -1.154
C -1.233 0.505 -2.131
H 2.867 0.641 0.216
N 3.526 0.273 -0.463
C -2.245 -3.082 1.820
F 1.650 3.275 -3.210
N 0.994 -2.354 -1.258
C -0.114 -2.304 0.984
H 4.034 1.058 -0.843
C -1.619 -0.760 2.115
H 0.354 -3.049 -1.617
F 3.244 1.967 -2.689

Structure: CP(C)c1cccc(CNc2ccc(N)c(C(F)(F)F)c2NN)c1

16
C5H7ClO3
C 1.159 0.962 -0.954
H 2.069 0.525 -1.367
H 1.406 1.932 -0.527
C 0.611 0.049 0.130
C -1.314 -0.767 1.222
C -0.629 0.542 0.862
H -0.424 1.151 1.736
O 0.203 1.198 -1.970
O -1.007 -1.665 0.180
H -2.390 -0.726 1.326
C 0.120 -1.251 -0.475
H -1.264 1.091 0.167
H 1.404 -0.202 0.839
H 0.180 0.419 -2.531
O 0.562 -1.846 -1.410
Cl -0.687 -1.413 2.773

Structure: O=C1O[C@@H](Cl)C[C@@H]1CO

16
C5H7ClO3
H -2.570 0.791 0.183
O -1.638 -0.724 -0.832
H -0.305 -0.592 1.655
H 2.126 -0.211 -1.787
C -0.345 -0.475 -1.171
H -0.703 1.132 1.697
O 2.529 0.302 -1.078
H 1.823 -0.965 0.408
C -1.955 -0.079 0.397
H 2.172 0.706 0.862
Cl -2.952 -1.163 1.372
C 1.757 0.078 0.076
C -0.626 0.259 1.055
O 0.155 -0.948 -2.150
C 0.294 0.436 -0.144
H 0.239 1.452 -0.543

Structure: O=C1O[C@@H](Cl)C[C@H]1CO

34
C10H12ClN3O6S2
N 5.261 -1.033 -0.706
Cl -0.469 2.936 -0.416
H -2.236 -1.035 -4.268
C 0.829 0.761 -1.269
C 1.897 0.223 -0.503
N -2.793 -0.689 -3.500
N 1.059 0.902 -2.557
H -2.733 0.171 0.753
H -3.702 -1.122 -3.440
C 2.360 -1.433 2.720
H -2.567 1.394 -1.424
C -0.531 1.133 -0.726
S -1.997 -0.790 -2.069
H -1.285 -0.941 2.469
O -0.675 0.856 3.322
C 1.951 0.055 0.976
H -2.534 0.102 3.157
H 1.435 -1.178 3.231
C 2.959 -0.057 -1.333
O 1.809 0.962 1.757
C 4.222 -0.600 -0.977
O -2.949 -1.232 -1.101
O 2.224 -1.200 1.305
H -2.055 1.746 1.288
C -1.607 0.100 2.585
O -0.700 0.429 0.438
S 2.558 0.391 -2.931
O -0.764 -1.479 -2.269
H 3.173 -0.831 3.115
H 2.579 -2.489 2.813
C -1.884 0.672 1.218
H 0.132 0.956 2.803
H -1.330 1.382 -2.701
C -1.638 0.938 -1.759

Structure: COC(=O)c1c([C@@](Cl)(CS(N)(=O)=O)OCCO)nsc1C#N

21
C9H9ClOS
C 1.980 -0.950 -3.025
C -0.259 0.370 0.379
C 2.535 -2.157 -3.070
S -2.883 0.808 1.262
Cl 2.516 1.026 -1.283
C -0.629 0.340 -0.906
C -1.177 0.639 1.472
H -4.122 1.279 3.308
O 0.155 0.067 -1.989
C -1.956 1.062 3.629
H 0.773 0.221 0.666
H 1.500 -1.066 -0.932
H 2.626 -2.767 -2.181
H -1.891 1.218 4.695
H 2.918 -2.561 -3.994
H 0.180 0.728 3.142
H -1.640 0.541 -1.228
H 1.886 -0.327 -3.904
C -0.839 0.796 2.792
C 1.454 -0.366 -1.765
C -3.128 1.100 2.934

Structure: C=C[C@@H](Cl)O/C=C/c1cccs1

31
C10H18O2S
H 1.913 -2.425 2.116
S -2.096 0.323 -2.473
H -1.600 -2.594 -1.404
H -3.856 1.625 -1.637
C -0.820 -0.556 -1.544
H -2.142 -1.497 -0.139
H 3.044 -1.090 1.986
H -3.391 0.428 -0.425
H 0.223 2.164 1.512
H 0.094 2.034 -1.671
H -0.792 0.658 0.211
H 1.527 1.015 -1.734
C -1.289 -1.776 -0.759
H 2.037 -1.234 3.442
C -0.059 0.260 -0.496
C 0.754 1.409 -1.065
O 0.473 2.852 0.885
H -0.400 -2.500 1.101
H 2.166 1.708 0.550
C 1.412 2.280 -0.005
H 0.520 -2.914 -0.333
H 1.929 3.109 -0.485
C 0.747 -0.812 0.244
C 2.062 -1.376 2.366
H -0.118 -0.874 -2.322
O 0.431 0.350 2.317
H -2.408 1.898 -0.659
C -0.084 -2.133 0.125
C 1.022 -0.515 1.700
C -3.011 1.141 -1.154
H 1.713 -0.958 -0.251

Structure: CS[C@@H]1CC[C@H](C(C)=O)[C@H]1CCO